## Calculated conformers (gas phase, atoms numbered as in the SMILES, hydrogens last, machine-learned potential, ±0.4 kJ/mol)

### O=C(C[C@@H]1C[C@@H]1/C=C\c1ccccc1)[C@@H]1CN[C@@H]2CCN[C@H]21

conformer,shape,energy above the lowest (kJ/mol)
1,O1-C2-C3-C4 14°; C2-C3-C4-C5 -176°; C5-C6-C7-C8 -156°; C7-C8-C9-C10 -175°; O1-C2-C15-C16 43°,0.0
2,O1-C2-C3-C4 -123°; C2-C3-C4-C5 154°; C5-C6-C7-C8 -168°; C7-C8-C9-C10 -54°; O1-C2-C15-C16 94°,12.2
3,O1-C2-C3-C4 17°; C2-C3-C4-C5 158°; C5-C6-C7-C8 172°; C7-C8-C9-C10 -147°; O1-C2-C15-C16 -100°,14.6
4,O1-C2-C3-C4 -9°; C2-C3-C4-C5 -91°; C5-C6-C7-C8 174°; C7-C8-C9-C10 32°; O1-C2-C15-C16 103°,17.2
5,O1-C2-C3-C4 30°; C2-C3-C4-C5 152°; C5-C6-C7-C8 -172°; C7-C8-C9-C10 135°; O1-C2-C15-C16 122°,18.4

### O=C(C[C@@H]1C[C@@H]2[C@@H](CSCN[C@H]2S)[C@H]1[C@@H](F)[N+](=O)[O-])c1nncs1

conformer,shape,energy above the lowest (kJ/mol)
1,O1-C2-C3-C4 -11°; C2-C3-C4-C5 -69°; N11-C12-S13-H38 -54°; C7-C14-C15-F16 61°; C14-C15-N17-O18 -103°,0.0
2,O1-C2-C3-C4 109°; C2-C3-C4-C5 -56°; N11-C12-S13-H38 58°; C7-C14-C15-F16 -171°; C14-C15-N17-O18 102°,0.3
3,O1-C2-C3-C4 -91°; C2-C3-C4-C5 38°; N11-C12-S13-H38 63°; C7-C14-C15-F16 72°; C14-C15-N17-O18 79°,6.2
4,O1-C2-C3-C4 3°; C2-C3-C4-C5 64°; N11-C12-S13-H38 78°; C7-C14-C15-F16 170°; C14-C15-N17-O18 141°,7.3
5,O1-C2-C3-C4 110°; C2-C3-C4-C5 -55°; N11-C12-S13-H38 -45°; C7-C14-C15-F16 176°; C14-C15-N17-O18 134°,12.8

### O=C(C[C@@H]1C[C@@H]2[C@H](CSCN[C@@H]2S)[C@@H]1[C@@H](F)[N+](=O)[O-])c1nncs1

conformer,shape,energy above the lowest (kJ/mol)
1,O1-C2-C3-C4 1°; C2-C3-C4-C5 -175°; N11-C12-S13-H38 -58°; C7-C14-C15-F16 -53°; C14-C15-N17-O18 58°,0.0
2,O1-C2-C3-C4 -3°; C2-C3-C4-C5 -68°; N11-C12-S13-H38 -57°; C7-C14-C15-F16 -51°; C14-C15-N17-O18 -125°,1.1
3,O1-C2-C3-C4 99°; C2-C3-C4-C5 -70°; N11-C12-S13-H38 55°; C7-C14-C15-F16 -55°; C14-C15-N17-O18 69°,8.7
4,O1-C2-C3-C4 104°; C2-C3-C4-C5 -66°; N11-C12-S13-H38 56°; C7-C14-C15-F16 -47°; C14-C15-N17-O18 56°,9.0
5,O1-C2-C3-C4 103°; C2-C3-C4-C5 -65°; N11-C12-S13-H38 70°; C7-C14-C15-F16 170°; C14-C15-N17-O18 76°,16.0